# Bonds broken and formed, computed (gas phase, 298.15 K, bond dissociation enthalpies in kJ/mol, ±2 kJ/mol)

CC(=O)CC1NC(=O)C1CCO + O (water) → CC(=O)CC1NC(=O)C1CO + CO (methanol); broken C-C in CC(=O)CC1NC(=O)C1CCO 373.0, O-H in O (water) 496.4; formed C-O in CC(=O)CC1NC(=O)C1CO 395.8, C-H in CO (methanol) 401.6; ΔH 869.4 - 797.4 = 72.0 kJ/mol